**Dissociation curves of NO and CC(C)C, H···C, calculated (isolated molecules, molecules kept rigid in the shapes that they have in contact, zero with the same shapes far apart, machine-learned potential, ±0.004 eV)**

{"distance_angstrom": 2.13, "interaction_energy_ev": -0.027}
{"distance_angstrom": 2.33, "interaction_energy_ev": -0.089}
{"distance_angstrom": 2.53, "interaction_energy_ev": -0.103}
{"distance_angstrom": 2.73, "interaction_energy_ev": -0.096}
{"distance_angstrom": 2.93, "interaction_energy_ev": -0.082}
{"distance_angstrom": 3.23, "interaction_energy_ev": -0.059}
{"distance_angstrom": 3.53, "interaction_energy_ev": -0.041}
{"distance_angstrom": 4.03, "interaction_energy_ev": -0.022}
{"distance_angstrom": 4.53, "interaction_energy_ev": -0.013}
{"distance_angstrom": 5.53, "interaction_energy_ev": -0.004}
{"distance_angstrom": 6.53, "interaction_energy_ev": -0.002}
{"distance_angstrom": 8.53, "interaction_energy_ev": 0.000}